Vibrations, calculated (isolated molecules, harmonic)

**C(=N/[C@H]1CC[C@]23CS[C@H]2CSC[C@H]3S1)/[C@@H]1CCc2ccccc21, C19H23NS3**

Harmonic vibrations (cm^-1): 17, 25, 29, 65, 83, 102, 111, 151, 157, 191, 199, 215, 258, 265, 277, 294, 308, 323, 358, 364, 386, 399, 418, 435, 444, 500, 507, 520, 533, 535, 584, 592, 610, 664, 684, 700, 720, 730, 738, 757, 777, 779, 785, 822, 852, 859, 874, 880, 895, 907, 917, 937, 956, 976, 982, 984, 990, 1000, 1009, 1037, 1044, 1055, 1058, 1083, 1106, 1112, 1116, 1126, 1134, 1158, 1168, 1171, 1174, 1181, 1184, 1192, 1209, 1215, 1221, 1240, 1259, 1273, 1275, 1285, 1295, 1298, 1301, 1314, 1326, 1342, 1349, 1353, 1358, 1376, 1385, 1399, 1413, 1465, 1470, 1482, 1486, 1491, 1493, 1499, 1501, 1516, 1631, 1654, 1698, 2990, 3016, 3024, 3032, 3041, 3041, 3044, 3054, 3061, 3074, 3083, 3085, 3086, 3097, 3098, 3112, 3113, 3119, 3152, 3176, 3180, 3192, 3205
Zero-point energy: 1007.7 kJ/mol
Entropy at 298.15 K (vibrations below 60 cm^-1 counted as 60): 609.2 J/(mol K)
Rotational constants (GHz): 0.445, 0.101, 0.093

**C(=N/[C@H]1CC[C@]23CS[C@H]2CSC[C@@H]3S1)/[C@@H]1CCc2ccccc21, C19H23NS3**

Harmonic vibrations (cm^-1): 15, 23, 30, 36, 67, 77, 112, 136, 164, 170, 198, 206, 229, 243, 265, 288, 326, 336, 347, 366, 383, 408, 418, 430, 436, 487, 495, 528, 535, 561, 594, 596, 610, 676, 682, 724, 732, 734, 743, 767, 773, 780, 792, 820, 858, 862, 883, 888, 897, 915, 929, 938, 943, 965, 970, 990, 999, 1002, 1016, 1041, 1042, 1048, 1062, 1070, 1090, 1102, 1107, 1116, 1148, 1157, 1164, 1171, 1173, 1179, 1183, 1208, 1214, 1218, 1231, 1236, 1253, 1274, 1276, 1285, 1294, 1297, 1307, 1317, 1332, 1343, 1346, 1353, 1356, 1369, 1387, 1399, 1415, 1480, 1482, 1486, 1487, 1494, 1494, 1504, 1504, 1517, 1631, 1653, 1692, 3006, 3021, 3036, 3039, 3044, 3056, 3065, 3066, 3067, 3072, 3074, 3083, 3092, 3094, 3106, 3113, 3117, 3122, 3132, 3176, 3182, 3192, 3204
Zero-point energy: 1008.1 kJ/mol
Entropy at 298.15 K (vibrations below 60 cm^-1 counted as 60): 616.2 J/(mol K)
Rotational constants (GHz): 0.472, 0.099, 0.097

**COCCC(C)=O, C5H10O2**

Harmonic vibrations (cm^-1): 33, 81, 102, 128, 132, 235, 313, 327, 474, 486, 598, 767, 851, 948, 949, 1011, 1105, 1124, 1172, 1186, 1191, 1230, 1242, 1313, 1351, 1399, 1435, 1466, 1476, 1486, 1487, 1500, 1515, 1530, 1771, 2995, 3005, 3039, 3041, 3047, 3052, 3084, 3116, 3141, 3164
Zero-point energy: 383.4 kJ/mol
Entropy at 298.15 K (vibrations below 60 cm^-1 counted as 60): 388.9 J/(mol K)
Rotational constants (GHz): 8.089, 1.115, 1.004

**O=C[C@H]1CCC=C[C@H]1c1ccc(C(F)(F)F)cc1, C14H13F3O**

Harmonic vibrations (cm^-1): 3, 43, 45, 54, 73, 121, 134, 164, 215, 248, 277, 283, 324, 367, 392, 409, 418, 447, 460, 518, 527, 584, 588, 610, 638, 649, 716, 747, 762, 781, 813, 860, 864, 885, 901, 934, 960, 983, 995, 998, 1028, 1037, 1065, 1076, 1092, 1110, 1130, 1132, 1166, 1178, 1204, 1208, 1211, 1232, 1252, 1285, 1301, 1327, 1333, 1342, 1359, 1368, 1379, 1394, 1423, 1425, 1450, 1484, 1502, 1555, 1626, 1666, 1702, 1774, 2918, 3022, 3034, 3036, 3056, 3070, 3084, 3153, 3174, 3180, 3190, 3210, 3210
Zero-point energy: 633.7 kJ/mol
Entropy at 298.15 K (vibrations below 60 cm^-1 counted as 60): 530.5 J/(mol K)
Rotational constants (GHz): 0.840, 0.215, 0.193

**O=C[C@H]1CCC=C[C@@H]1c1ccc(C(F)(F)F)cc1, C14H13F3O**

Harmonic vibrations (cm^-1): 6, 38, 44, 57, 94, 124, 134, 175, 196, 240, 258, 286, 328, 362, 400, 409, 415, 422, 443, 529, 550, 584, 611, 625, 648, 687, 710, 741, 763, 780, 834, 853, 859, 863, 902, 943, 954, 978, 989, 994, 1007, 1038, 1047, 1069, 1091, 1102, 1126, 1132, 1175, 1185, 1204, 1206, 1220, 1230, 1253, 1284, 1299, 1302, 1339, 1358, 1360, 1372, 1379, 1397, 1415, 1430, 1451, 1484, 1497, 1557, 1628, 1667, 1701, 1776, 2917, 3009, 3020, 3032, 3039, 3070, 3083, 3154, 3175, 3176, 3196, 3208, 3212
Zero-point energy: 633.4 kJ/mol
Entropy at 298.15 K (vibrations below 60 cm^-1 counted as 60): 529.0 J/(mol K)
Rotational constants (GHz): 0.959, 0.198, 0.180

**CS[C@]1(C(=O)O)CCNC[C@@H]1/N=N/c1nnco1, C9H13N5O3S**

Harmonic vibrations (cm^-1): 34, 43, 50, 59, 98, 113, 128, 159, 163, 183, 193, 207, 253, 278, 302, 318, 356, 373, 401, 452, 484, 510, 533, 587, 604, 641, 656, 681, 731, 734, 757, 792, 824, 860, 862, 902, 932, 962, 973, 980, 983, 1007, 1017, 1020, 1022, 1094, 1100, 1143, 1150, 1168, 1181, 1199, 1210, 1255, 1286, 1307, 1339, 1353, 1353, 1358, 1370, 1379, 1390, 1399, 1476, 1480, 1490, 1494, 1499, 1504, 1547, 1559, 1584, 1798, 3022, 3035, 3047, 3050, 3057, 3104, 3114, 3115, 3138, 3168, 3296, 3512, 3768
Zero-point energy: 628.7 kJ/mol
Entropy at 298.15 K (vibrations below 60 cm^-1 counted as 60): 554.2 J/(mol K)
Rotational constants (GHz): 0.663, 0.249, 0.221